Conformers (calculated, gas phase, atoms numbered as in the SMILES, hydrogens last, ±0.1 kcal/mol)

S[C@@H]1NC[C@@]2(COC3CC3)CCCC[C@@]2(/C=C/c2cncnc2)N1:

| conformer | shape | energy above the lowest (kcal/mol) |
| --- | --- | --- |
| 1 | H25-S1-C2-N3 -172°; C4-C5-C6-O7 -63°; C5-C6-O7-C8 -170°; C6-O7-C8-C9 -84°; C14-C15-C16-C17 115°; hydrogen bond N24-H···O7 2.09 Å | 0.00 |
| 2 | H25-S1-C2-N3 -78°; C4-C5-C6-O7 54°; C5-C6-O7-C8 -174°; C6-O7-C8-C9 80°; C14-C15-C16-C17 131° | 0.81 |
| 3 | H25-S1-C2-N3 -79°; C4-C5-C6-O7 55°; C5-C6-O7-C8 180°; C6-O7-C8-C9 -151°; C14-C15-C16-C17 129° | 0.94 |
| 4 | H25-S1-C2-N3 -80°; C4-C5-C6-O7 167°; C5-C6-O7-C8 -179°; C6-O7-C8-C9 -151°; C14-C15-C16-C17 -11° | 2.24 |
| 5 | H25-S1-C2-N3 65°; C4-C5-C6-O7 -62°; C5-C6-O7-C8 -168°; C6-O7-C8-C9 53°; C14-C15-C16-C17 113°; hydrogen bond N24-H···O7 2.14 Å | 2.59 |

S[C@@H]1NC[C@@]2(COC3CC3)CCCC[C@]2(/C=C/c2cncnc2)N1:

| conformer | shape | energy above the lowest (kcal/mol) |
| --- | --- | --- |
| 1 | H25-S1-C2-N3 -71°; C4-C5-C6-O7 52°; C5-C6-O7-C8 178°; C6-O7-C8-C9 151°; C14-C15-C16-C17 -91°; S1 on C2 equatorial; C6 on C5 axial; C11 on C5 equatorial; C14 on C15 equatorial; C16 on C15 axial; C4 on C5 equatorial; C6 on C5 axial; C16 on C15 axial; N24 on C15 equatorial | 0.00 |
| 2 | H25-S1-C2-N3 61°; C4-C5-C6-O7 61°; C5-C6-O7-C8 -169°; C6-O7-C8-C9 148°; C14-C15-C16-C17 -88°; S1 on C2 equatorial; C6 on C5 axial; C11 on C5 equatorial; C14 on C15 equatorial; C16 on C15 axial; C4 on C5 equatorial; C6 on C5 axial; C16 on C15 axial; N24 on C15 equatorial | 0.03 |
| 3 | H25-S1-C2-N3 59°; C4-C5-C6-O7 65°; C5-C6-O7-C8 -174°; C6-O7-C8-C9 -151°; C14-C15-C16-C17 -87°; S1 on C2 equatorial; C6 on C5 axial; C11 on C5 equatorial; C14 on C15 equatorial; C16 on C15 axial; C4 on C5 equatorial; C6 on C5 axial; C16 on C15 axial; N24 on C15 equatorial | 0.30 |
| 4 | H25-S1-C2-N3 -72°; C4-C5-C6-O7 62°; C5-C6-O7-C8 -113°; C6-O7-C8-C9 -73°; C14-C15-C16-C17 -88°; S1 on C2 equatorial; C6 on C5 axial; C11 on C5 equatorial; C14 on C15 equatorial; C16 on C15 axial; C4 on C5 equatorial; C6 on C5 axial; C16 on C15 axial; N24 on C15 equatorial | 2.16 |
| 5 | H25-S1-C2-N3 59°; C4-C5-C6-O7 64°; C5-C6-O7-C8 -178°; C6-O7-C8-C9 -83°; C14-C15-C16-C17 126°; S1 on C2 equatorial; C6 on C5 axial; C11 on C5 equatorial; C14 on C15 equatorial; C16 on C15 axial; C4 on C5 equatorial; C6 on C5 axial; C16 on C15 axial; N24 on C15 equatorial | 2.92 |

S[C@@H]1S[C@@H]2CCCN[C@@H]2[C@@H]2CCNCSC[C@H]21:

| conformer | shape | energy above the lowest (kcal/mol) |
| --- | --- | --- |
| 1 | H18-S1-C2-S3 54°; S1 on C2 equatorial; C5 on C4 equatorial; N8 on C9 axial; C11 on C10 equatorial; C16 on C17 equatorial; S3 on C4 axial; C10 on C9 equatorial | 0.00 |
| 2 | H18-S1-C2-S3 -140°; S1 on C2 equatorial; C5 on C4 equatorial; N8 on C9 axial; C11 on C10 equatorial; C16 on C17 equatorial; S3 on C4 axial; C10 on C9 equatorial | 1.38 |
| 3 | H18-S1-C2-S3 64° | 4.28 |
| 4 | H18-S1-C2-S3 -54° | 5.31 |

S[C@@H]1S[C@H]2CCCN[C@@H]2[C@H]2CCNCSC[C@@H]21:

| conformer | shape | energy above the lowest (kcal/mol) |
| --- | --- | --- |
| 1 | H18-S1-C2-S3 -54°; S1 on C2 axial; C5 on C4 equatorial; N8 on C9 equatorial; C11 on C10 equatorial; C16 on C17 equatorial; S3 on C4 equatorial; C10 on C9 equatorial | 0.00 |
| 2 | H18-S1-C2-S3 -179°; S1 on C2 axial; C5 on C4 equatorial; N8 on C9 equatorial; C11 on C10 equatorial; C16 on C17 equatorial; S3 on C4 equatorial; C10 on C9 equatorial | 0.80 |
| 3 | H18-S1-C2-S3 151° | 2.61 |
| 4 | H18-S1-C2-S3 -46° | 2.98 |
| 5 | H18-S1-C2-S3 156° | 3.67 |

S[C@@H]1SCCC[C@@H]1/C=N/c1ncc[nH]1:

| conformer | shape | energy above the lowest (kcal/mol) |
| --- | --- | --- |
| 1 | H15-S1-C2-S3 -179°; C6-C7-C8-N9 -136°; C8-N9-C10-N11 -1°; S1 on C2 axial; C8 on C7 equatorial | 0.00 |
| 2 | H15-S1-C2-S3 -51°; C6-C7-C8-N9 129°; C8-N9-C10-N11 1°; S1 on C2 axial; C8 on C7 equatorial | 1.09 |
| 3 | H15-S1-C2-S3 -178°; C6-C7-C8-N9 137°; C8-N9-C10-N11 -7°; S1 on C2 axial; C8 on C7 equatorial | 1.14 |
| 4 | H15-S1-C2-S3 63°; C6-C7-C8-N9 92°; C8-N9-C10-N11 4°; S1 on C2 equatorial; C8 on C7 axial | 1.64 |
| 5 | H15-S1-C2-S3 66°; C6-C7-C8-N9 10°; C8-N9-C10-N11 -4°; S1 on C2 axial; C8 on C7 equatorial | 1.80 |

S[C@@H]1SCCC[C@H]1/C=N/c1ncc[nH]1:

| conformer | shape | energy above the lowest (kcal/mol) |
| --- | --- | --- |
| 1 | H15-S1-C2-S3 -55°; C6-C7-C8-N9 -18°; C8-N9-C10-N11 4°; S1 on C2 axial; C8 on C7 axial | 0.00 |
| 2 | H15-S1-C2-S3 -51°; C6-C7-C8-N9 -115°; C8-N9-C10-N11 -5°; S1 on C2 axial; C8 on C7 axial | 0.83 |
| 3 | H15-S1-C2-S3 174°; C6-C7-C8-N9 148°; C8-N9-C10-N11 -5°; S1 on C2 axial; C8 on C7 axial | 0.95 |
| 4 | H15-S1-C2-S3 173°; C6-C7-C8-N9 -115°; C8-N9-C10-N11 -3°; S1 on C2 axial; C8 on C7 axial | 1.19 |
| 5 | H15-S1-C2-S3 61°; C6-C7-C8-N9 -113°; C8-N9-C10-N11 -4°; S1 on C2 axial; C8 on C7 axial | 2.18 |